Geometry and vibrations of C=C[C@@H](O/C=C\C(=O)O)P(C)C, C8H13O3P, calculated (isolated molecules, Å, at the energy minimum)

Vibrational wavenumbers, cm⁻¹: 24, 42, 55, 62, 76, 87, 174, 178, 208, 216, 245, 260, 299, 329, 356, 362, 392, 492, 572, 603, 631, 692, 728, 744, 753, 812, 814, 847, 887, 899, 926, 949, 956, 970, 979, 1018, 1044, 1137, 1156, 1158, 1243, 1294, 1311, 1315, 1322, 1332, 1342, 1460, 1465, 1474, 1476, 1479, 1488, 1685, 1691, 1790, 3021, 3033, 3035, 3122, 3124, 3132, 3132, 3145, 3152, 3164, 3237, 3241, 3779
Zero-point energy: 125.3 kcal/mol
Entropy at 298.15 K (vibrations below 60 cm^-1 counted as 60): 510.8 J/(mol K)
Rotational constants (GHz): 1.155, 0.479, 0.383

25
C=C[C@@H](O/C=C\C(=O)O)P(C)C C8H13O3P
P -0.7619 -1.9709 0.9471
H 1.1899 -3.3153 0.5371
H -2.3275 -1.9062 -0.9093
O 1.6585 2.3558 -3.4889
C 1.2294 1.5215 -2.5087
H -0.4264 1.4221 4.0670
C -0.7686 -0.1095 0.9635
H -0.6577 -1.6844 -1.4899
C 1.0406 -2.2570 0.7494
H 2.2072 1.8132 -4.0681
H -1.9518 1.2262 3.0423
H 0.1973 3.2815 -1.7245
H -1.8138 0.2041 0.8716
O -0.0340 0.3622 -0.1840
H 1.4548 -1.6638 -0.0651
H 1.5632 -2.0302 1.6776
O 1.5415 0.3553 -2.4836
C -1.2926 -2.2268 -0.7907
C 0.3786 2.2329 -1.5562
C -0.1782 0.4396 2.2203
H -1.2478 -3.2932 -1.0099
H 0.8882 0.2908 2.3455
C -0.1897 1.6524 -0.4868
H -0.8118 2.2324 0.1872
C -0.8874 1.0671 3.1572